# Calculated conformers (gas phase, atoms numbered as in the SMILES, hydrogens last, machine-learned potential, ±0.1 kcal/mol)

## NCc1cccc(-c2ccccc2)n1

| conformer | shape | energy above the lowest (kcal/mol) |
| --- | --- | --- |
| 1 | H15-N1-C2-C3 52°; N1-C2-C3-C4 128°; C6-C7-C8-C9 155° | 0.00 |
| 2 | H15-N1-C2-C3 72°; N1-C2-C3-C4 18°; C6-C7-C8-C9 -25° | 0.46 |
| 3 | H15-N1-C2-C3 -53°; N1-C2-C3-C4 -127°; C6-C7-C8-C9 155° | 0.82 |
| 4 | H15-N1-C2-C3 -65°; N1-C2-C3-C4 93°; C6-C7-C8-C9 25° | 2.72 |

## NCc1cccc(C(F)(F)F)n1

| conformer | shape | energy above the lowest (kcal/mol) |
| --- | --- | --- |
| 1 | H13-N1-C2-C3 -76°; N1-C2-C3-C4 -21°; C6-C7-C8-F9 119° | 0.00 |
| 2 | H13-N1-C2-C3 62°; N1-C2-C3-C4 -132°; C6-C7-C8-F9 57° | 0.93 |
| 3 | H13-N1-C2-C3 175°; N1-C2-C3-C4 77°; C6-C7-C8-F9 119° | 2.87 |

## NCc1cccc(C=O)n1

| conformer | shape | energy above the lowest (kcal/mol) |
| --- | --- | --- |
| 1 | H11-N1-C2-C3 -167°; N1-C2-C3-C4 22°; C6-C7-C8-O9 1° | 0.00 |
| 2 | H11-N1-C2-C3 -53°; N1-C2-C3-C4 -129°; C6-C7-C8-O9 0° | 0.06 |
| 3 | H11-N1-C2-C3 -65°; N1-C2-C3-C4 71°; C6-C7-C8-O9 1° | 2.67 |
| 4 | H11-N1-C2-C3 56°; N1-C2-C3-C4 179°; C6-C7-C8-O9 -180° | 4.04 |
| 5 | H11-N1-C2-C3 -65°; N1-C2-C3-C4 -72°; C6-C7-C8-O9 179° | 4.68 |

## NCc1cccc(Cc2ccccc2)n1

| conformer | shape | energy above the lowest (kcal/mol) |
| --- | --- | --- |
| 1 | H16-N1-C2-C3 61°; N1-C2-C3-C4 -129°; C6-C7-C8-C9 87°; C7-C8-C9-C10 69° | 0.00 |
| 2 | H16-N1-C2-C3 -52°; N1-C2-C3-C4 -127°; C6-C7-C8-C9 100°; C7-C8-C9-C10 91° | 0.07 |
| 3 | H16-N1-C2-C3 63°; N1-C2-C3-C4 -132°; C6-C7-C8-C9 75°; C7-C8-C9-C10 56° | 0.13 |
| 4 | H16-N1-C2-C3 -63°; N1-C2-C3-C4 130°; C6-C7-C8-C9 60°; C7-C8-C9-C10 56° | 0.25 |
| 5 | H16-N1-C2-C3 -51°; N1-C2-C3-C4 -134°; C6-C7-C8-C9 58°; C7-C8-C9-C10 60° | 0.81 |

## NCc1cccc(F)n1

| conformer | shape | energy above the lowest (kcal/mol) |
| --- | --- | --- |
| 1 | H10-N1-C2-C3 -58°; N1-C2-C3-C4 -179° | 0.00 |
| 2 | H10-N1-C2-C3 64°; N1-C2-C3-C4 71° | 0.67 |
| 3 | H10-N1-C2-C3 173°; N1-C2-C3-C4 60° | 2.51 |

## NCc1cccc(O)n1

| conformer | shape | energy above the lowest (kcal/mol) |
| --- | --- | --- |
| 1 | H10-N1-C2-C3 54°; N1-C2-C3-C4 124°; C6-C7-O8-H17 180° | 0.00 |
| 2 | H10-N1-C2-C3 -64°; N1-C2-C3-C4 -69°; C6-C7-O8-H17 180° | 1.50 |
| 3 | H10-N1-C2-C3 177°; N1-C2-C3-C4 96°; C6-C7-O8-H17 -179° | 2.57 |
| 4 | H10-N1-C2-C3 -57°; N1-C2-C3-C4 -180°; C6-C7-O8-H17 0° | 5.31 |
| 5 | H10-N1-C2-C3 64°; N1-C2-C3-C4 72°; C6-C7-O8-H17 0° | 6.18 |